## Effects of one substituent, calculated (isolated molecules, 298.15 K, ±2 kJ/mol)

### Bond dissociation enthalpy

substituent: molecule; product; bond dissociation enthalpy (kJ/mol)
dihydroxyboryl: OB(O)c1cccc(CCl)c1; OB(O)c1[c]c(CCl)ccc1 + [H]; 463.2
acetyl: CC(=O)c1cccc(CCl)c1; CC(=O)c1[c]c(CCl)ccc1 + [H]; 469.8
4-fluorophenyl: Fc1ccc(-c2cccc(CCl)c2)cc1; Fc1ccc(-c2[c]c(CCl)ccc2)cc1 + [H]; 473.1
2-oxopropyl: CC(=O)Cc1cccc(CCl)c1; CC(=O)Cc1[c]c(CCl)ccc1 + [H]; 473.2
H: chloromethylbenzene (ClCc1ccccc1); ClCc1[c]cccc1 + [H]; 473.2
fluoromethyl: FCc1cccc(CCl)c1; FCc1[c]c(CCl)ccc1 + [H]; 473.3
allyl: C=CCc1cccc(CCl)c1; C=CCc1[c]c(CCl)ccc1 + [H]; 473.6
acetamido: CC(=O)Nc1cccc(CCl)c1; CC(=O)Nc1[c]c(CCl)ccc1 + [H]; 475.1
chloromethyl: ClCc1cccc(CCl)c1; ClCc1[c]c(CCl)ccc1 + [H]; 475.2
hydroxymethyl: OCc1cccc(CCl)c1; OCc1[c]c(CCl)ccc1 + [H]; 475.5
trifluoromethoxy: FC(F)(F)Oc1cccc(CCl)c1; FC(F)(F)Oc1[c]c(CCl)ccc1 + [H]; 478.7
methylsulfonyl: CS(=O)(=O)c1cccc(CCl)c1; CS(=O)(=O)c1[c]c(CCl)ccc1 + [H]; 480.3

H: CCC(Cl)[N+](=O)[O-]; C[CH]C(Cl)[N+](=O)[O-] + [H]; 416.7
4-(trifluoromethyl)phenyl: O=[N+]([O-])C(Cl)CCc1ccc(C(F)(F)F)cc1; O=[N+]([O-])C(Cl)[CH]Cc1ccc(C(F)(F)F)cc1 + [H]; 419.7
nitro: O=[N+]([O-])CCC(Cl)[N+](=O)[O-]; O=[N+]([O-])C[CH]C(Cl)[N+](=O)[O-] + [H]; 420.6
chloromethyl: O=[N+]([O-])C(Cl)CCCCl; O=[N+]([O-])C(Cl)[CH]CCCl + [H]; 420.8
cyano: N#CCCC(Cl)[N+](=O)[O-]; N#CC[CH]C(Cl)[N+](=O)[O-] + [H]; 422.2
phenoxy: O=[N+]([O-])C(Cl)CCOc1ccccc1; O=[N+]([O-])C(Cl)[CH]COc1ccccc1 + [H]; 422.8
trifluoromethoxy: O=[N+]([O-])C(Cl)CCOC(F)(F)F; O=[N+]([O-])C(Cl)[CH]COC(F)(F)F + [H]; 424.6

### Deprotonation enthalpy

substituent: molecule; product; deprotonation enthalpy (kJ/mol)
carboxy: CC(C)(C)N(C(=O)O)C(=O)O; CC(C)(C)N(C(=O)[O-])C(=O)O; 1325.1
trifluoromethoxy: CC(C)(C)N(OC(F)(F)F)C(=O)O; CC(C)(C)N(OC(F)(F)F)C(=O)[O-]; 1376.4
vinyl: C=CN(C(=O)O)C(C)(C)C; C=CN(C(=O)[O-])C(C)(C)C; 1421.7
4-fluorophenyl: CC(C)(C)N(C(=O)O)c1ccc(F)cc1; CC(C)(C)N(C(=O)[O-])c1ccc(F)cc1; 1426.0
ethyl: CCN(C(=O)O)C(C)(C)C; CCN(C(=O)[O-])C(C)(C)C; 1446.7
H: CC(C)(C)NC(=O)O; CC(C)(C)NC(=O)[O-]; 1451.6